## Reaction enthalpies from bond strengths, calculated (isolated molecules, 298.15 K, bond dissociation enthalpies in kJ/mol, ±2 kJ/mol)

FC(F)CC(=S)S + hydrogen chloride (Cl) → FC(F)C(Cl)C(=S)S + hydrogen ([H][H])
Broken: C-H in FC(F)CC(=S)S 372.8, Cl-H in hydrogen chloride (Cl) 431.1
Formed: C-Cl in FC(F)C(Cl)C(=S)S 282.5, H-H in hydrogen ([H][H]) 435.4
ΔH = 803.9 - 717.9 = 86.0 kJ/mol

N#CCC(=S)OCF + methane (C) → CCC(=S)OCF + hydrogen cyanide (C#N)
Broken: C-C in N#CCC(=S)OCF 436.7, C-H in methane (C) 438.0
Formed: C-C in CCC(=S)OCF 326.3, C-H in hydrogen cyanide (C#N) 528.3
ΔH = 874.7 - 854.6 = 20.1 kJ/mol

COC(=O)CCC(=O)O + hydrogen peroxide (OO) → water (O) + COC(=O)CC(O)C(=O)O
Broken: H-C in COC(=O)CCC(=O)O 400.1, O-O in hydrogen peroxide (OO) 209.5
Formed: H-O in water (O) 496.4, C-O in COC(=O)CC(O)C(=O)O 381.2
ΔH = 609.6 - 877.6 = -268.0 kJ/mol

O[SiH2]OCS + water (O) → OCO[SiH2]O + hydrogen sulfide (S)
Broken: C-S in O[SiH2]OCS 307.9, O-H in water (O) 496.4
Formed: C-O in OCO[SiH2]O 414.7, S-H in hydrogen sulfide (S) 380.5
ΔH = 804.3 - 795.2 = 9.1 kJ/mol

C=CCC1CC1C=C + hydrogen chloride (Cl) → vinyl chloride (C=CCl) + C=CC1CC1C
Broken: C-C in C=CCC1CC1C=C 408.4, Cl-H in hydrogen chloride (Cl) 431.1
Formed: C-Cl in vinyl chloride (C=CCl) 396.0, C-H in C=CC1CC1C 406.4
ΔH = 839.5 - 802.4 = 37.1 kJ/mol

C=NC(=O)CCCO + water (O) → C=NC(=O)CCO + methanol (CO)
Broken: C-C in C=NC(=O)CCCO 370.0, O-H in water (O) 496.4
Formed: C-O in C=NC(=O)CCO 401.7, C-H in methanol (CO) 401.6
ΔH = 866.4 - 803.3 = 63.1 kJ/mol

Cc1cocc1C=O + chlorine (ClCl) → hydrogen chloride (Cl) + O=Cc1cocc1CCl
Broken: H-C in Cc1cocc1C=O 381.1, Cl-Cl in chlorine (ClCl) 242.0
Formed: H-Cl in hydrogen chloride (Cl) 431.1, C-Cl in O=Cc1cocc1CCl 304.1
ΔH = 623.1 - 735.2 = -112.1 kJ/mol